## Bond dissociation enthalpy by substituent, calculated (isolated molecules, 298.15 K, from a machine-learned potential, ±0.02 eV)

substituent	molecule	product	bond dissociation enthalpy (eV)
tert-butyl	CC(C)(C)CNCCN	CC(C)(C)C[NH] + [CH2]CN	3.586
amino	NCCNCN	[CH2]CN + [NH]CN	3.598
ethyl	CCCNCCN	CCC[NH] + [CH2]CN	3.607
isopropyl	CC(C)CNCCN	CC(C)C[NH] + [CH2]CN	3.616
H	CNCCN	C[NH] + [CH2]CN	3.620
aminomethyl	NCCNCCN	[CH2]CN + [NH]CCN	3.622
cyclopropyl	NCCNCC1CC1	[CH2]CN + [NH]CC1CC1	3.631
hydroxymethyl	NCCNCCO	[CH2]CN + [NH]CCO	3.636
acetyl	CC(=O)CNCCN	CC(=O)C[NH] + [CH2]CN	3.636
methyl	CCNCCN	CC[NH] + [CH2]CN	3.636
carbamoyl	NCCNCC(N)=O	[CH2]CN + [NH]CC(N)=O	3.636
vinyl	C=CCNCCN	C=CC[NH] + [CH2]CN	3.638
formyl	NCCNCC=O	[CH2]CN + [NH]CC=O	3.643
methoxycarbonyl	COC(=O)CNCCN	COC(=O)C[NH] + [CH2]CN	3.644
benzyl	NCCNCCc1ccccc1	[CH2]CN + [NH]CCc1ccccc1	3.651
methylthio	CSCNCCN	CSC[NH] + [CH2]CN	3.665
dimethylamino	CN(C)CNCCN	CN(C)C[NH] + [CH2]CN	3.670
mercapto	NCCNCS	[CH2]CN + [NH]CS	3.683
phenyl	NCCNCc1ccccc1	[CH2]CN + [NH]Cc1ccccc1	3.683
carboxy	NCCNCC(=O)O	[CH2]CN + [NH]CC(=O)O	3.704
acetamido	CC(=O)NCNCCN	CC(=O)NC[NH] + [CH2]CN	3.707
ethynyl	C#CCNCCN	C#CC[NH] + [CH2]CN	3.718
trifluoromethyl	NCCNCC(F)(F)F	[CH2]CN + [NH]CC(F)(F)F	3.728
methoxy	COCNCCN	COC[NH] + [CH2]CN	3.736
methylsulfonyl	CS(=O)(=O)CNCCN	CS(=O)(=O)C[NH] + [CH2]CN	3.747
cyano	N#CCNCCN	N#CC[NH] + [CH2]CN	3.761
hydroxy	NCCNCO	[CH2]CN + [NH]CO	3.782
nitro	NCCNC[N+](=O)[O-]	[CH2]CN + [NH]C[N+](=O)[O-]	3.783
chloro	NCCNCCl	[CH2]CN + [NH]CCl	3.797
fluoro	NCCNCF	[CH2]CN + [NH]CF	3.805
acetoxy	CC(=O)OCNCCN	CC(=O)OC[NH] + [CH2]CN	3.819
bromo	NCCNCBr	[CH2]CN + [NH]CBr	3.914